Deprotonation enthalpies (computed, isolated molecules, 298.15 K, ±2 kJ/mol)

NCc1ccc2nc(CO)[nH]c2c1

ion formed: atom, deprotonation enthalpy (kJ/mol)
NCc1ccc2nc(CO)[n-]c2c1: N, 1390.0
NCc1ccc2nc(C[O-])[nH]c2c1: O, 1478.9
[NH-]Cc1ccc2nc(CO)[nH]c2c1: N, 1622.9

O=C(S)Cc1ccc([N+](=O)[O-])cc1

O=C([S-])Cc1ccc([N+](=O)[O-])cc1: S, 1355.9
O=C(S)[CH-]c1ccc([N+](=O)[O-])cc1: C, 1366.9